Conformers, computed (isolated molecules, atoms numbered as in the SMILES, hydrogens last, from a machine-learned potential, ±0.1 kcal/mol):

**C[S@](=O)c1cccc(/C=C/c2ccc(N)cc2)c1**

conformer	shape	energy above the lowest (kcal/mol)
1	C1-S2-C4-C5 -77°; C7-C8-C9-C10 172°; C9-C10-C11-C12 -9°; C13-C14-N15-H29 -157°	0.00
2	C1-S2-C4-C5 -79°; C7-C8-C9-C10 14°; C9-C10-C11-C12 8°; C13-C14-N15-H29 -158°	0.28
3	C1-S2-C4-C5 -78°; C7-C8-C9-C10 -10°; C9-C10-C11-C12 -4°; C13-C14-N15-H29 157°	0.31
4	C1-S2-C4-C5 105°; C7-C8-C9-C10 -169°; C9-C10-C11-C12 5°; C13-C14-N15-H29 -26°	0.41
5	C1-S2-C4-C5 99°; C7-C8-C9-C10 163°; C9-C10-C11-C12 -8°; C13-C14-N15-H29 -27°	0.43

**C[S@](=O)c1cccc(/C=C\c2ccc(N)cc2)c1**

conformer	shape	energy above the lowest (kcal/mol)
1	C1-S2-C4-C5 108°; C7-C8-C9-C10 -141°; C9-C10-C11-C12 -137°; C13-C14-N15-H29 -156°	0.00
2	C1-S2-C4-C5 -91°; C7-C8-C9-C10 140°; C9-C10-C11-C12 -43°; C13-C14-N15-H29 157°	1.23
3	C1-S2-C4-C5 -83°; C7-C8-C9-C10 -148°; C9-C10-C11-C12 -142°; C13-C14-N15-H29 27°	1.41
4	C1-S2-C4-C5 -78°; C7-C8-C9-C10 40°; C9-C10-C11-C12 37°; C13-C14-N15-H29 156°	1.50
5	C1-S2-C4-C5 104°; C7-C8-C9-C10 42°; C9-C10-C11-C12 36°; C13-C14-N15-H29 -158°	1.57

**CC(=O)N[C@]12CCCC[C@]13OCC[C@@H]3[C@H](Sc1ncncn1)OC2**

conformer	shape	energy above the lowest (kcal/mol)
1	C1-C2-N4-C5 -172°; C2-N4-C5-C6 -58°; C14-C15-S16-C17 151°; C15-S16-C17-N18 -5°; N4 on C5 axial; C24 on C5 equatorial; O11 on C10 equatorial; C14 on C10 axial; N4 on C5 equatorial; C6 on C5 axial; C9 on C10 equatorial; O11 on C10 axial; C13 on C14 equatorial; S16 on C15 axial	0.00
2	C1-C2-N4-C5 -172°; C2-N4-C5-C6 -59°; C14-C15-S16-C17 110°; C15-S16-C17-N18 171°; N4 on C5 axial; C24 on C5 equatorial; O11 on C10 equatorial; C14 on C10 axial; N4 on C5 equatorial; C6 on C5 axial; C9 on C10 equatorial; O11 on C10 axial; C13 on C14 equatorial; S16 on C15 axial	0.60
3	C1-C2-N4-C5 174°; C2-N4-C5-C6 -65°; C14-C15-S16-C17 76°; C15-S16-C17-N18 1°; N4 on C5 equatorial; C24 on C5 axial; O11 on C10 axial; C14 on C10 equatorial; N4 on C5 axial; C6 on C5 equatorial; C9 on C10 axial; O11 on C10 equatorial; C13 on C14 axial; S16 on C15 equatorial; hydrogen bond N4-H···O11 2.10 Å	3.00
4	C1-C2-N4-C5 172°; C2-N4-C5-C6 -61°; C14-C15-S16-C17 160°; C15-S16-C17-N18 176°; hydrogen bond N4-H···O11 2.02 Å	4.02